## Geometry of O/C(=C/Br)Cc1cccs1, C7H7BrOS, calculated (gas phase, Å, at the energy minimum)

Rotational constants (GHz): 1.982, 0.362, 0.332

17
O/C(=C/Br)Cc1cccs1
C -1.1584 -0.5937 -1.3059
C 0.3831 0.5292 0.2810
C 2.0713 0.1586 1.8430
H 0.2328 -1.6347 -0.5386
O -0.5042 -1.7805 -1.1434
H 3.0706 -0.0396 2.1967
H -2.9241 -1.5702 -1.9299
C -0.3567 0.6434 -1.0180
H 0.3783 0.7751 -1.8156
C 1.0028 0.3497 2.6696
C 1.7123 0.2580 0.4692
H -1.0117 1.5113 -1.0265
H 2.4076 0.1525 -0.3511
S -0.4352 0.6482 1.7896
H 0.9833 0.3353 3.7458
Br -3.4339 0.8960 -2.1245
C -2.4178 -0.6386 -1.7416